# Electron affinities of radicals (computed, gas phase, 298.15 K, ±1.9 kJ/mol)

{"radical": "O[N]C1CNCOC1", "anion": "O[N-]C1CNCOC1", "electron_affinity_kj_per_mol": 43.0}
{"radical": "[O]NC1CNCOC1", "anion": "[O-]NC1CNCOC1", "electron_affinity_kj_per_mol": 64.5}
{"radical": "ONC1C[N]COC1", "anion": "ONC1C[N-]COC1", "electron_affinity_kj_per_mol": 163.9}